## Conformers (computed, gas phase, atoms numbered as in the SMILES, hydrogens last, ±0.4 kJ/mol)

### c1cc2c(cn1)C[C@H](NCC1CC1)CC2

| conformer | shape | ΔE (kJ/mol) |
| --- | --- | --- |
| 1 | C7-C8-N9-C10 71°; C8-N9-C10-C11 172°; N9-C10-C11-C12 -153° | 0.00 |
| 2 | C7-C8-N9-C10 62°; C8-N9-C10-C11 179°; N9-C10-C11-C12 87° | 2.58 |
| 3 | C7-C8-N9-C10 66°; C8-N9-C10-C11 57°; N9-C10-C11-C12 78° | 3.12 |
| 4 | C7-C8-N9-C10 168°; C8-N9-C10-C11 -56°; N9-C10-C11-C12 162° | 3.59 |
| 5 | C7-C8-N9-C10 161°; C8-N9-C10-C11 -67°; N9-C10-C11-C12 -78° | 4.01 |

### C#CCOC(=S)CC(C)(C)C

| conformer | shape | ΔE (kJ/mol) |
| --- | --- | --- |
| 1 | C2-C3-O4-C5 -179°; C3-O4-C5-S6 -2°; O4-C5-C7-C8 -89°; C5-C7-C8-C9 54° | 0.00 |
| 2 | C2-C3-O4-C5 -80°; C3-O4-C5-S6 -5°; O4-C5-C7-C8 -88°; C5-C7-C8-C9 57° | 0.75 |
| 3 | C2-C3-O4-C5 81°; C3-O4-C5-S6 1°; O4-C5-C7-C8 -90°; C5-C7-C8-C9 56° | 3.29 |

### N#Cc1ccc(CC(=O)/N=C/Cl)cc1

| conformer | shape | ΔE (kJ/mol) |
| --- | --- | --- |
| 1 | C5-C6-C7-C8 -84°; C6-C7-C8-O9 115°; C7-C8-N10-C11 129° | 0.00 |
| 2 | C5-C6-C7-C8 -90°; C6-C7-C8-O9 -120°; C7-C8-N10-C11 -130° | 0.08 |
| 3 | C5-C6-C7-C8 80°; C6-C7-C8-O9 -95°; C7-C8-N10-C11 141° | 2.65 |
| 4 | C5-C6-C7-C8 -111°; C6-C7-C8-O9 -14°; C7-C8-N10-C11 -136° | 2.76 |

### N#Cc1ccc(CC(=O)/N=C\Cl)cc1

| conformer | shape | ΔE (kJ/mol) |
| --- | --- | --- |
| 1 | C5-C6-C7-C8 96°; C6-C7-C8-O9 112°; C7-C8-N10-C11 105° | 0.00 |
| 2 | C5-C6-C7-C8 -84°; C6-C7-C8-O9 -6°; C7-C8-N10-C11 -93° | 3.23 |